Deprotonation enthalpies (computed, isolated molecules, 298.15 K, ±0.4 kcal/mol)

**Oc1cccc(Cl)n1**

ion formed        atom  deprotonation enthalpy (kcal/mol)
[O-]c1cccc(Cl)n1  O     339.2

**N#CCCC(=N)O**

ion formed       atom  deprotonation enthalpy (kcal/mol)
N#CCCC(=N)[O-]   O     336.5
N#C[CH-]CC(=N)O  C     356.0